## Conformers of CC(=O)N(c1cccc(O)c1C)C(F)F, calculated (gas phase, atoms numbered as in the SMILES, hydrogens last, from a machine-learned potential, ±0.4 kJ/mol)

| conformer | shape | ΔE (kJ/mol) |
| --- | --- | --- |
| 1 | C1-C2-N4-C5 1°; C2-N4-C5-C6 -99°; C8-C9-O10-H22 -1°; C2-N4-C13-F14 120° | 0.0 |
| 2 | C1-C2-N4-C5 1°; C2-N4-C5-C6 -95°; C8-C9-O10-H22 -178°; C2-N4-C13-F14 -123° | 0.7 |